Heats of reaction (calculated, gas phase, 298.15 K, ±0.7 kcal/mol)

reaction	heat of reaction (kcal/mol)	ΔG (kcal/mol)
CN(C)CCc1cccc(C2CC2)c1 + chlorine (ClCl) -> CN(C)CCc1cccc(C2CC2Cl)c1 + hydrogen chloride (Cl)	-28.3	-27.6
CN(C)CCc1cccc(C2CC2)c1 + nitric acid (O[N+](=O)[O-]) -> CN(C)CCc1cc(C2CC2)ccc1[N+](=O)[O-] + water (O)	-29.2	-27.0
CN(C)CCc1cccc(C2CC2)c1 + methane (C) -> CCc1cccc(C2CC2)c1 + trimethylamine (CN(C)C)	3.7	1.9
CN(C)CCc1cccc(C2CC2)c1 + nitric acid (O[N+](=O)[O-]) -> CN(C)CCc1cccc(C2CC2)c1[N+](=O)[O-] + water (O)	-28.4	-26.1
C#Cc1nc(N(C)C)cc([N+](=O)[O-])n1 + chlorine (ClCl) -> C#Cc1nc(N(C)C)c(Cl)c([N+](=O)[O-])n1 + hydrogen chloride (Cl)	-18.3	-17.2
C#Cc1nc(N(C)C)cc([N+](=O)[O-])n1 + 3 hydrogen ([H][H]) -> C#Cc1nc(N)cc(N(C)C)n1 + 2 water (O)	-120.5	-116.9
C#Cc1nc(N(C)C)cc([N+](=O)[O-])n1 + methane (C) -> acetylene (C#C) + Cc1nc(N(C)C)cc([N+](=O)[O-])n1	1.2	0.6
C#Cc1nc(N(C)C)cc([N+](=O)[O-])n1 + nitric acid (O[N+](=O)[O-]) -> C#Cc1nc(N(C)C)c([N+](=O)[O-])c([N+](=O)[O-])n1 + water (O)	-15.2	-12.7
COOCCCCC(C)=O + hydrogen ([H][H]) -> CC(=O)CCCCO + methanol (CO)	-68.9	-72.1
COOCCCCC(C)=O + methane (C) -> CCCC(C)=O + CCOOC	3.1	0.0
COOCCCCC(C)=O + water (O) -> COOCCCCC(C)(O)O	-4.6	7.9
COOCCCCC(C)=O + methane (C) -> acetaldehyde (CC=O) + CCCCCOOC	10.3	7.7
C#CC(C=C)NC=CS(C)=O + 1,3-butadiene (C=CC=C) -> C#CC(NC=CS(C)=O)C1CC=CCC1	-40.6	-25.7
C#CC(C=C)NC=CS(C)=O + hydrogen chloride (Cl) -> C#CC(CCCl)NC=CS(C)=O	-15.2	-5.0
C#CC(C=C)NC=CS(C)=O + bromine (BrBr) -> C#CC(NC=CS(C)=O)C(Br)CBr	-28.1	-16.1
C#CC(C=C)NC=CS(C)=O + 1,3-butadiene (C=CC=C) -> C#CC(C=C)NC1CC=CCC1S(C)=O	-33.7	-19.1
O=C1CCC(Cl)N1 + chlorine (ClCl) -> O=C1CC(Cl)C(Cl)N1 + hydrogen chloride (Cl)	-28.0	-27.5
O=C1CCC(Cl)N1 + chlorine (ClCl) -> O=C1CCC(Cl)(Cl)N1 + hydrogen chloride (Cl)	-26.4	-25.7
O=C1CCC(Cl)N1 + water (O) -> O=C1CCC(O)N1 + hydrogen chloride (Cl)	3.0	3.4
O=C1CCC(Cl)N1 -> O=C1CC=CN1 + hydrogen chloride (Cl)	15.8	4.9
C=CCCC(=O)N(C)CCO + water (O) -> C=CCCC(=O)O + CNCCO	5.4	4.0
C=CCCC(=O)N(C)CCO + hydrogen ([H][H]) -> CCCCC(=O)N(C)CCO	-30.2	-21.2
C=CCCC(=O)N(C)CCO + hydrogen chloride (Cl) -> CC(Cl)CCC(=O)N(C)CCO	-18.7	-6.9
C=CCCC(=O)N(C)CCO + chlorine (ClCl) -> C=CC(Cl)CC(=O)N(C)CCO + hydrogen chloride (Cl)	-29.4	-28.5